Effects of one substituent, calculated (gas phase, 298.15 K, machine-learned potential, ±0.5 kcal/mol):

Bond dissociation enthalpy

substituent: molecule | product | bond dissociation enthalpy (kcal/mol)
ethynyl: C#CCN(C)C(=O)COC | C#C[CH]N(C)C(=O)COC + [H] | 82.0
cyano: COCC(=O)N(C)CC#N | COCC(=O)N(C)[CH]C#N + [H] | 84.5
phenyl: COCC(=O)N(C)Cc1ccccc1 | COCC(=O)N(C)[CH]c1ccccc1 + [H] | 86.2
carboxy: COCC(=O)N(C)CC(=O)O | COCC(=O)N(C)[CH]C(=O)O + [H] | 87.5
methoxycarbonyl: COCC(=O)N(C)CC(=O)OC | COCC(=O)N(C)[CH]C(=O)OC + [H] | 88.0
dimethylamino: COCC(=O)N(C)CN(C)C | COCC(=O)N(C)[CH]N(C)C + [H] | 91.7
methylthio: COCC(=O)N(C)CSC | COCC(=O)N(C)[CH]SC + [H] | 92.0
amino: COCC(=O)N(C)CN | COCC(=O)N(C)[CH]N + [H] | 93.0
acetamido: COCC(=O)N(C)CNC(C)=O | COCC(=O)N(C)[CH]NC(C)=O + [H] | 93.3
methyl: CCN(C)C(=O)COC | C[CH]N(C)C(=O)COC + [H] | 93.4
mercapto: COCC(=O)N(C)CS | COCC(=O)N(C)[CH]S + [H] | 93.5
nitro: COCC(=O)N(C)C[N+](=O)[O-] | COCC(=O)N(C)[CH][N+](=O)[O-] + [H] | 93.7
ethyl: CCCN(C)C(=O)COC | CC[CH]N(C)C(=O)COC + [H] | 93.9
methoxy: COCC(=O)N(C)COC | CO[CH]N(C)C(=O)COC + [H] | 94.0
hydroxymethyl: COCC(=O)N(C)CCO | COCC(=O)N(C)[CH]CO + [H] | 94.6
carbamoyl: COCC(=O)N(C)CC(N)=O | COCC(=O)N(C)[CH]C(N)=O + [H] | 95.2
trifluoromethyl: COCC(=O)N(C)CC(F)(F)F | COCC(=O)N(C)[CH]C(F)(F)F + [H] | 96.4
methylsulfonyl: COCC(=O)N(C)CS(C)(=O)=O | COCC(=O)N(C)[CH]S(C)(=O)=O + [H] | 96.8
bromo: COCC(=O)N(C)CBr | COCC(=O)N(C)[CH]Br + [H] | 96.9
tert-butyl: COCC(=O)N(C)CC(C)(C)C | COCC(=O)N(C)[CH]C(C)(C)C + [H] | 97.1

2-furyl: CSCOC(=O)OCc1ccco1 | CSCOC(=O)O[CH]c1ccco1 + [H] | 86.6
2-thienyl: CSCOC(=O)OCc1cccs1 | CSCOC(=O)O[CH]c1cccs1 + [H] | 87.0
dimethylphosphino: CSCOC(=O)OCP(C)C | CSCOC(=O)O[CH]P(C)C + [H] | 94.8
chloromethyl: CSCOC(=O)OCCCl | CSCOC(=O)O[CH]CCl + [H] | 98.0
phenoxy: CSCOC(=O)OCOc1ccccc1 | CSCOC(=O)O[CH]Oc1ccccc1 + [H] | 99.9
H: COC(=O)OCSC | [CH2]OC(=O)OCSC + [H] | 99.9
bromo: CSCOC(=O)OCBr | CSCOC(=O)O[CH]Br + [H] | 100.6
difluoromethyl: CSCOC(=O)OCC(F)F | CSCOC(=O)O[CH]C(F)F + [H] | 101.3

Deprotonation enthalpy

substituent: molecule | product | deprotonation enthalpy (kcal/mol)
methylsulfonyl: CC(=O)CC(O)S(C)(=O)=O | CC(=O)CC([O-])S(C)(=O)=O | 341.9
phenoxy: CC(=O)CC(O)Oc1ccccc1 | CC(=O)CC([O-])Oc1ccccc1 | 346.9
trifluoromethyl: CC(=O)CC(O)C(F)(F)F | CC(=O)CC([O-])C(F)(F)F | 351.7
cyanomethyl: CC(=O)CC(O)CC#N | CC(=O)CC([O-])CC#N | 353.2
2-thienyl: CC(=O)CC(O)c1cccs1 | CC(=O)CC([O-])c1cccs1 | 356.2
4-fluorophenyl: CC(=O)CC(O)c1ccc(F)cc1 | CC(=O)CC([O-])c1ccc(F)cc1 | 356.2
chloromethyl: CC(=O)CC(O)CCl | CC(=O)CC([O-])CCl | 356.3
2-oxopropyl: CC(=O)CC(O)CC(C)=O | CC(=O)CC([O-])CC(C)=O | 356.5
silyl: CC(=O)CC(O)[SiH3] | CC(=O)CC([O-])[SiH3] | 358.6
ethynyl: C#CC(O)CC(C)=O | C#CC([O-])CC(C)=O | 359.0
fluoromethyl: CC(=O)CC(O)CF | CC(=O)CC([O-])CF | 359.5
4-methylphenyl: CC(=O)CC(O)c1ccc(C)cc1 | CC(=O)CC([O-])c1ccc(C)cc1 | 359.5
benzyl: CC(=O)CC(O)Cc1ccccc1 | CC(=O)CC([O-])Cc1ccccc1 | 360.7
propynyl: CC#CC(O)CC(C)=O | CC#CC([O-])CC(C)=O | 361.8
allyl: C=CCC(O)CC(C)=O | C=CCC([O-])CC(C)=O | 362.2
cyclopropyl: CC(=O)CC(O)C1CC1 | CC(=O)CC([O-])C1CC1 | 362.3
tert-butyl: CC(=O)CC(O)C(C)(C)C | CC(=O)CC([O-])C(C)(C)C | 363.0
H: CC(=O)CCO | CC(=O)CC[O-] | 367.5